# Geometry and vibrations (computed, gas phase, Å, at the energy minimum)

## O=C(O[C@H]1CCNC1)n1nnc2c1CCCC2, C11H16N4O2

Harmonic vibrations (cm^-1): 24, 34, 54, 82, 99, 110, 128, 196, 233, 250, 271, 294, 323, 381, 408, 434, 449, 490, 560, 646, 673, 696, 700, 726, 761, 790, 797, 834, 847, 862, 871, 894, 922, 928, 947, 956, 968, 983, 1007, 1048, 1068, 1087, 1106, 1109, 1127, 1131, 1165, 1185, 1214, 1233, 1246, 1266, 1269, 1278, 1287, 1315, 1321, 1327, 1328, 1332, 1368, 1373, 1380, 1383, 1393, 1428, 1479, 1480, 1486, 1488, 1494, 1494, 1505, 1510, 1518, 1648, 1802, 3029, 3037, 3040, 3044, 3048, 3058, 3079, 3092, 3094, 3098, 3108, 3120, 3129, 3132, 3139, 3514
Zero-point energy: 174.5 kcal/mol
Entropy at 298.15 K (vibrations below 60 cm^-1 counted as 60): 510.5 J/(mol K)
Rotational constants (GHz): 1.327, 0.232, 0.213

33
O=C(O[C@H]1CCNC1)n1nnc2c1CCCC2 C11H16N4O2
O -0.25 -0.62 -1.61
C 0.37 -0.05 -0.75
O 1.67 0.12 -0.67
C 2.44 -0.54 -1.71
C 3.86 0.02 -1.61
C 4.63 -1.03 -0.77
N 3.65 -2.02 -0.30
C 2.61 -2.01 -1.33
N -0.28 0.56 0.35
N 0.40 1.12 1.39
N -0.48 1.53 2.24
C -1.74 1.24 1.78
C -1.63 0.62 0.57
C -2.77 0.15 -0.27
C -4.06 0.75 0.29
C -4.12 0.68 1.82
C -3.02 1.53 2.47
H 1.94 -0.38 -2.66
H 4.28 0.12 -2.61
H 3.84 1.00 -1.15
H 5.37 -1.54 -1.39
H 5.15 -0.59 0.08
H 3.24 -1.69 0.56
H 2.96 -2.56 -2.21
H 1.69 -2.47 -0.98
H -2.81 -0.94 -0.25
H -2.62 0.43 -1.31
H -4.91 0.24 -0.15
H -4.12 1.80 -0.01
H -3.99 -0.37 2.13
H -5.10 1.00 2.17
H -3.27 2.59 2.38
H -2.93 1.30 3.53

## O=C(OC1CCNCC1)[C@]12CC[C@H]1CCN2, C12H20N2O2

Harmonic vibrations (cm^-1): 22, 43, 64, 86, 102, 144, 163, 218, 231, 249, 310, 359, 369, 394, 407, 442, 470, 497, 516, 583, 635, 674, 702, 734, 800, 804, 814, 821, 834, 862, 883, 902, 917, 920, 939, 956, 963, 973, 1014, 1021, 1056, 1064, 1074, 1084, 1103, 1110, 1121, 1148, 1163, 1166, 1190, 1198, 1219, 1221, 1230, 1241, 1263, 1269, 1273, 1278, 1315, 1323, 1325, 1337, 1357, 1361, 1372, 1380, 1392, 1398, 1436, 1459, 1469, 1472, 1485, 1490, 1493, 1501, 1506, 1516, 1528, 1766, 2948, 2962, 2980, 3050, 3054, 3061, 3075, 3081, 3088, 3090, 3097, 3098, 3104, 3104, 3112, 3116, 3132, 3148, 3526, 3535
Zero-point energy: 200.6 kcal/mol
Entropy at 298.15 K (vibrations below 60 cm^-1 counted as 60): 500.2 J/(mol K)
Rotational constants (GHz): 0.978, 0.337, 0.326

36
O=C(OC1CCNCC1)[C@]12CC[C@H]1CCN2 C12H20N2O2
O 2.36 -0.32 -0.39
C 1.17 -0.45 -0.54
O 0.32 0.58 -0.73
C 0.90 1.91 -0.73
C -0.09 2.80 -1.45
C -1.37 2.97 -0.64
N -1.03 3.50 0.68
C -0.20 2.56 1.43
C 1.12 2.37 0.71
C 0.45 -1.77 -0.54
C -0.46 -2.09 -1.75
C -1.54 -2.62 -0.78
C -0.78 -1.94 0.40
C -0.31 -2.81 1.57
C 1.20 -2.93 1.33
N 1.30 -2.87 -0.13
H 1.85 1.85 -1.26
H 0.37 3.77 -1.59
H -0.32 2.37 -2.43
H -1.89 2.01 -0.58
H -2.03 3.68 -1.14
H -1.87 3.70 1.20
H -0.70 1.58 1.54
H -0.03 2.96 2.42
H 1.65 3.32 0.68
H 1.75 1.65 1.23
H -0.78 -1.18 -2.26
H -0.04 -2.79 -2.46
H -2.56 -2.29 -0.96
H -1.52 -3.70 -0.69
H -1.23 -1.00 0.70
H -0.79 -3.79 1.53
H -0.53 -2.36 2.54
H 1.72 -2.10 1.81
H 1.62 -3.86 1.70
H 2.25 -2.70 -0.43

## O=C(OC1CCNCC1)[C@H]1C[C@H]2CCCO[C@H]2C1, C14H23NO3

Harmonic vibrations (cm^-1): 6, 23, 44, 73, 80, 117, 168, 191, 221, 238, 271, 287, 312, 338, 355, 360, 368, 429, 459, 476, 492, 513, 541, 614, 632, 661, 744, 763, 792, 811, 819, 838, 860, 872, 886, 897, 918, 919, 934, 965, 973, 980, 1002, 1012, 1021, 1029, 1050, 1076, 1079, 1089, 1115, 1119, 1139, 1142, 1154, 1184, 1196, 1202, 1203, 1224, 1230, 1257, 1270, 1280, 1288, 1291, 1308, 1319, 1328, 1336, 1336, 1358, 1363, 1368, 1370, 1376, 1386, 1389, 1402, 1404, 1407, 1414, 1418, 1478, 1484, 1488, 1493, 1494, 1498, 1499, 1501, 1505, 1509, 1789, 2971, 2994, 3015, 3027, 3030, 3030, 3034, 3035, 3044, 3056, 3063, 3064, 3072, 3078, 3089, 3092, 3097, 3098, 3101, 3108, 3118, 3135, 3509
Zero-point energy: 229.8 kcal/mol
Entropy at 298.15 K (vibrations below 60 cm^-1 counted as 60): 534.8 J/(mol K)
Rotational constants (GHz): 1.000, 0.178, 0.173

41
O=C(OC1CCNCC1)[C@H]1C[C@H]2CCCO[C@H]2C1 C14H23NO3
O 1.84 0.34 1.00
C 1.30 0.02 -0.03
O 1.05 -1.26 -0.37
C 1.41 -2.26 0.60
C 0.34 -2.38 1.67
C 0.67 -3.55 2.60
N 0.87 -4.82 1.91
C 1.87 -4.69 0.85
C 1.58 -3.57 -0.14
C 0.81 0.95 -1.11
C -0.73 0.95 -1.18
C -1.04 2.32 -1.79
C -2.50 2.78 -1.71
C -2.88 3.16 -0.28
C -1.83 4.09 0.29
O -0.55 3.48 0.30
C -0.08 3.23 -1.02
C 1.21 2.42 -0.89
H 2.35 -1.96 1.06
H -0.62 -2.56 1.18
H 0.27 -1.45 2.23
H -0.12 -3.68 3.34
H 1.59 -3.32 3.15
H -0.01 -5.12 1.50
H 2.83 -4.51 1.33
H 1.95 -5.65 0.33
H 2.39 -3.48 -0.87
H 0.66 -3.79 -0.69
H 1.20 0.58 -2.05
H -1.12 0.12 -1.77
H -1.15 0.88 -0.18
H -0.72 2.30 -2.83
H -2.62 3.65 -2.35
H -3.16 2.00 -2.10
H -2.95 2.28 0.35
H -3.86 3.65 -0.27
H -1.79 5.02 -0.29
H -2.04 4.35 1.33
H 0.06 4.19 -1.53
H 1.94 2.73 -1.64
H 1.64 2.57 0.09

## O=C(OC1CCNCC1)[C@H]1C[C@@H]2CCCO[C@H]2C1, C14H23NO3

Harmonic vibrations (cm^-1): 13, 20, 41, 74, 82, 102, 119, 186, 214, 241, 248, 266, 285, 334, 358, 361, 387, 437, 455, 470, 486, 501, 528, 581, 608, 667, 679, 772, 797, 801, 833, 837, 850, 876, 888, 908, 924, 936, 945, 973, 979, 991, 1004, 1024, 1056, 1060, 1064, 1088, 1097, 1122, 1128, 1146, 1155, 1157, 1164, 1169, 1178, 1184, 1204, 1225, 1241, 1247, 1268, 1280, 1288, 1291, 1302, 1310, 1319, 1330, 1338, 1346, 1351, 1356, 1371, 1376, 1390, 1397, 1406, 1411, 1418, 1422, 1429, 1480, 1486, 1487, 1490, 1499, 1502, 1506, 1507, 1516, 1527, 1782, 2936, 2941, 2950, 3000, 3026, 3037, 3048, 3050, 3050, 3052, 3056, 3067, 3081, 3090, 3092, 3097, 3098, 3102, 3106, 3112, 3121, 3129, 3543
Zero-point energy: 229.8 kcal/mol
Entropy at 298.15 K (vibrations below 60 cm^-1 counted as 60): 540.8 J/(mol K)
Rotational constants (GHz): 1.216, 0.164, 0.156

41
O=C(OC1CCNCC1)[C@H]1C[C@@H]2CCCO[C@H]2C1 C14H23NO3
O -0.20 0.25 1.67
C 0.41 0.63 0.70
O 0.22 1.82 0.10
C -0.84 2.64 0.62
C -2.18 2.18 0.05
C -3.27 3.16 0.47
N -2.92 4.50 0.01
C -1.69 4.97 0.63
C -0.53 4.06 0.22
C 1.44 -0.18 -0.05
C 2.04 -1.32 0.81
C 1.38 -2.59 0.29
C 2.07 -3.92 0.52
C 1.74 -4.87 -0.65
C 0.42 -4.51 -1.30
O 0.44 -3.21 -1.89
C 1.27 -2.30 -1.20
C 0.74 -0.88 -1.26
H -0.85 2.53 1.71
H -2.11 2.16 -1.03
H -2.41 1.18 0.41
H -3.39 3.12 1.56
H -4.22 2.87 0.02
H -3.67 5.14 0.21
H -1.50 5.99 0.31
H -1.76 4.98 1.73
H -0.41 4.11 -0.86
H 0.39 4.39 0.69
H 2.21 0.50 -0.41
H 3.12 -1.37 0.63
H 1.87 -1.15 1.87
H 0.35 -2.62 0.67
H 3.15 -3.78 0.59
H 1.75 -4.35 1.47
H 2.52 -4.82 -1.41
H 1.70 -5.91 -0.31
H -0.39 -4.56 -0.55
H 0.18 -5.20 -2.10
H 2.28 -2.33 -1.64
H -0.34 -0.92 -1.10
H 0.93 -0.37 -2.20